**Conformers, computed (gas phase, atoms numbered as in the SMILES, hydrogens last, ±0.1 kcal/mol)**

CN/C(=C\P(C)C)N(C#Cc1cc(N)ncn1)c1nnns1

{"conformer": "1", "shape": "C1-N2-C3-C4 127°; C3-C4-P5-C6 -131°; N2-C3-N8-C9 -41°; C12-C13-N14-H35 -20°; C3-N8-C18-N19 -3°", "energy_above_the_lowest_kcal_per_mol": 0.00}
{"conformer": "2", "shape": "C1-N2-C3-C4 -126°; C3-C4-P5-C6 -130°; N2-C3-N8-C9 40°; C12-C13-N14-H35 -20°; C3-N8-C18-N19 3°", "energy_above_the_lowest_kcal_per_mol": 0.03}
{"conformer": "3", "shape": "C1-N2-C3-C4 -128°; C3-C4-P5-C6 -126°; N2-C3-N8-C9 43°; C12-C13-N14-H35 -20°; C3-N8-C18-N19 3°", "energy_above_the_lowest_kcal_per_mol": 0.06}
{"conformer": "4", "shape": "C1-N2-C3-C4 117°; C3-C4-P5-C6 -129°; N2-C3-N8-C9 155°; C12-C13-N14-H35 22°; C3-N8-C18-N19 -171°", "energy_above_the_lowest_kcal_per_mol": 0.19}

O=S(=O)(CBr)NCF

{"conformer": "1", "shape": "O1-S2-C4-Br5 54°; O1-S2-N6-C7 171°; S2-N6-C7-F8 74°", "energy_above_the_lowest_kcal_per_mol": 0.00}
{"conformer": "2", "shape": "O1-S2-C4-Br5 -68°; O1-S2-N6-C7 -39°; S2-N6-C7-F8 -79°", "energy_above_the_lowest_kcal_per_mol": 2.00}
{"conformer": "3", "shape": "O1-S2-C4-Br5 -49°; O1-S2-N6-C7 28°; S2-N6-C7-F8 102°", "energy_above_the_lowest_kcal_per_mol": 2.60}

CC(=O)NC(=O)CCC(=O)S

{"conformer": "1", "shape": "C1-C2-N4-C5 0°; C2-N4-C5-O6 2°; N4-C5-C7-C8 159°; C5-C7-C8-C9 -66°; C7-C8-C9-O10 -10°", "energy_above_the_lowest_kcal_per_mol": 0.00}
{"conformer": "2", "shape": "C1-C2-N4-C5 1°; C2-N4-C5-O6 0°; N4-C5-C7-C8 169°; C5-C7-C8-C9 -66°; C7-C8-C9-O10 -19°", "energy_above_the_lowest_kcal_per_mol": 0.05}
{"conformer": "3", "shape": "C1-C2-N4-C5 -177°; C2-N4-C5-O6 -177°; N4-C5-C7-C8 173°; C5-C7-C8-C9 -67°; C7-C8-C9-O10 -19°", "energy_above_the_lowest_kcal_per_mol": 0.15}
{"conformer": "4", "shape": "C1-C2-N4-C5 3°; C2-N4-C5-O6 -1°; N4-C5-C7-C8 -83°; C5-C7-C8-C9 80°; C7-C8-C9-O10 7°; hydrogen bond N4-H···O10 2.14 Å", "energy_above_the_lowest_kcal_per_mol": 0.48}

COC(=O)OCCC#N

{"conformer": "1", "shape": "C1-O2-C3-O4 0°; O2-C3-O5-C6 -179°; C3-O5-C6-C7 -80°; O5-C6-C7-C8 -175°", "energy_above_the_lowest_kcal_per_mol": 0.00}
{"conformer": "2", "shape": "C1-O2-C3-O4 0°; O2-C3-O5-C6 -180°; C3-O5-C6-C7 -78°; O5-C6-C7-C8 -60°", "energy_above_the_lowest_kcal_per_mol": 0.21}
{"conformer": "3", "shape": "C1-O2-C3-O4 0°; O2-C3-O5-C6 180°; C3-O5-C6-C7 -180°; O5-C6-C7-C8 -180°", "energy_above_the_lowest_kcal_per_mol": 0.47}
{"conformer": "4", "shape": "C1-O2-C3-O4 1°; O2-C3-O5-C6 -180°; C3-O5-C6-C7 -177°; O5-C6-C7-C8 67°", "energy_above_the_lowest_kcal_per_mol": 0.72}
{"conformer": "5", "shape": "C1-O2-C3-O4 178°; O2-C3-O5-C6 178°; C3-O5-C6-C7 -78°; O5-C6-C7-C8 -57°", "energy_above_the_lowest_kcal_per_mol": 2.67}

C[C@H]1S[C@H](CCO)OCC[C@H]1C(F)(F)F

{"conformer": "1", "shape": "S3-C4-C5-C6 52°; C4-C5-C6-O7 51°; C5-C6-O7-H25 -81°; C10-C11-C12-F13 178°", "energy_above_the_lowest_kcal_per_mol": 0.00}
{"conformer": "2", "shape": "S3-C4-C5-C6 173°; C4-C5-C6-O7 -179°; C5-C6-O7-H25 -176°; C10-C11-C12-F13 -63°", "energy_above_the_lowest_kcal_per_mol": 0.39}
{"conformer": "3", "shape": "S3-C4-C5-C6 179°; C4-C5-C6-O7 75°; C5-C6-O7-H25 -49°; C10-C11-C12-F13 -71°; hydrogen bond O7-H···O8 2.00 Å", "energy_above_the_lowest_kcal_per_mol": 0.65}
{"conformer": "4", "shape": "S3-C4-C5-C6 171°; C4-C5-C6-O7 -177°; C5-C6-O7-H25 -68°; C10-C11-C12-F13 -63°", "energy_above_the_lowest_kcal_per_mol": 0.71}
{"conformer": "5", "shape": "S3-C4-C5-C6 63°; C4-C5-C6-O7 177°; C5-C6-O7-H25 -61°; C10-C11-C12-F13 57°", "energy_above_the_lowest_kcal_per_mol": 1.19}

C[C@H]1S[C@@H](CCO)OCC[C@@H]1C(F)(F)F

{"conformer": "1", "shape": "S3-C4-C5-C6 179°; C4-C5-C6-O7 -76°; C5-C6-O7-H25 49°; C10-C11-C12-F13 -63°; hydrogen bond O7-H···O8 2.01 Å", "energy_above_the_lowest_kcal_per_mol": 0.00}
{"conformer": "2", "shape": "S3-C4-C5-C6 64°; C4-C5-C6-O7 71°; C5-C6-O7-H25 -46°; C10-C11-C12-F13 175°; hydrogen bond O7-H···O8 2.01 Å", "energy_above_the_lowest_kcal_per_mol": 0.51}
{"conformer": "3", "shape": "S3-C4-C5-C6 -171°; C4-C5-C6-O7 62°; C5-C6-O7-H25 69°; C10-C11-C12-F13 56°", "energy_above_the_lowest_kcal_per_mol": 1.30}
{"conformer": "4", "shape": "S3-C4-C5-C6 -67°; C4-C5-C6-O7 -59°; C5-C6-O7-H25 176°; C10-C11-C12-F13 55°", "energy_above_the_lowest_kcal_per_mol": 1.40}
{"conformer": "5", "shape": "S3-C4-C5-C6 -177°; C4-C5-C6-O7 -76°; C5-C6-O7-H25 48°; C10-C11-C12-F13 180°; hydrogen bond O7-H···O8 2.03 Å", "energy_above_the_lowest_kcal_per_mol": 1.44}